## Conformers of CC(=O)NCSSCF, computed (gas phase, atoms numbered as in the SMILES, hydrogens last, ±0.1 kcal/mol)

| conformer | shape | ΔE (kcal/mol) |
| --- | --- | --- |
| 1 | C1-C2-N4-C5 170°; C2-N4-C5-S6 -83°; N4-C5-S6-S7 -76°; C5-S6-S7-C8 89°; S6-S7-C8-F9 -82° | 0.00 |
| 2 | C1-C2-N4-C5 170°; C2-N4-C5-S6 -97°; N4-C5-S6-S7 43°; C5-S6-S7-C8 78°; S6-S7-C8-F9 73° | 1.66 |
| 3 | C1-C2-N4-C5 -18°; C2-N4-C5-S6 -76°; N4-C5-S6-S7 -83°; C5-S6-S7-C8 82°; S6-S7-C8-F9 -82° | 3.47 |
| 4 | C1-C2-N4-C5 16°; C2-N4-C5-S6 75°; N4-C5-S6-S7 60°; C5-S6-S7-C8 85°; S6-S7-C8-F9 -74° | 3.83 |
| 5 | C1-C2-N4-C5 10°; C2-N4-C5-S6 84°; N4-C5-S6-S7 -178°; C5-S6-S7-C8 85°; S6-S7-C8-F9 -72° | 4.32 |